## Effects of one substituent, computed (isolated molecules, 298.15 K, ±0.5 kcal/mol)

### Bond dissociation enthalpy

substituent: molecule | product | bond dissociation enthalpy (kcal/mol)
methylthio: COP(=O)(OC)OCC(O)CSC | COP(=O)(OC)OC[C](O)CSC + [H] | 89.3
tert-butyl: COP(=O)(OC)OCC(O)CC(C)(C)C | COP(=O)(OC)OC[C](O)CC(C)(C)C + [H] | 89.3
fluoro: COP(=O)(OC)OCC(O)CF | COP(=O)(OC)OC[C](O)CF + [H] | 90.4
isopropyl: COP(=O)(OC)OCC(O)CC(C)C | COP(=O)(OC)OC[C](O)CC(C)C + [H] | 90.4
H: COP(=O)(OC)OCC(C)O | COP(=O)(OC)OC[C](C)O + [H] | 91.2
methoxy: COCC(O)COP(=O)(OC)OC | COC[C](O)COP(=O)(OC)OC + [H] | 91.5
trifluoromethyl: COP(=O)(OC)OCC(O)CC(F)(F)F | COP(=O)(OC)OC[C](O)CC(F)(F)F + [H] | 91.7

substituent: molecule | product | bond dissociation enthalpy (kcal/mol)
carbamoyl: C=CCC(=O)c1cccc(C(N)=O)c1 | C=CCC(=O)c1[c]c(C(N)=O)ccc1 + [H] | 110.5
dimethylamino: C=CCC(=O)c1cccc(N(C)C)c1 | C=CCC(=O)c1[c]c(N(C)C)ccc1 + [H] | 110.8
acetyl: C=CCC(=O)c1cccc(C(C)=O)c1 | C=CCC(=O)c1[c]c(C(C)=O)ccc1 + [H] | 110.9
cyclopropyl: C=CCC(=O)c1cccc(C2CC2)c1 | C=CCC(=O)c1[c]c(C2CC2)ccc1 + [H] | 111.1
H: C=CCC(=O)c1ccccc1 | C=CCC(=O)c1[c]cccc1 + [H] | 111.6
methylthio: C=CCC(=O)c1cccc(SC)c1 | C=CCC(=O)c1[c]c(SC)ccc1 + [H] | 111.7
carboxy: C=CCC(=O)c1cccc(C(=O)O)c1 | C=CCC(=O)c1[c]c(C(=O)O)ccc1 + [H] | 112.5
formyl: C=CCC(=O)c1cccc(C=O)c1 | C=CCC(=O)c1[c]c(C=O)ccc1 + [H] | 112.6
mercapto: C=CCC(=O)c1cccc(S)c1 | C=CCC(=O)c1[c]c(S)ccc1 + [H] | 112.6
methylsulfonyl: C=CCC(=O)c1cccc(S(C)(=O)=O)c1 | C=CCC(=O)c1[c]c(S(C)(=O)=O)ccc1 + [H] | 112.7
bromo: C=CCC(=O)c1cccc(Br)c1 | C=CCC(=O)c1[c]c(Br)ccc1 + [H] | 112.8
cyano: C=CCC(=O)c1cccc(C#N)c1 | C=CCC(=O)c1[c]c(C#N)ccc1 + [H] | 113.1

### Proton affinity

substituent: molecule | product | proton affinity (kcal/mol)
nitro: NC(=O)c1ccc([N+](=O)[O-])nn1 | NC(=O)c1ccc([N+](=O)[O-])n[nH+]1 | 201.6
methylsulfonyl: CS(=O)(=O)c1ccc(C(N)=O)nn1 | CS(=O)(=O)c1ccc(C(N)=O)[nH+]n1 | 207.0
ethynyl: C#Cc1ccc(C(N)=O)nn1 | C#Cc1ccc(C(N)=O)[nH+]n1 | 214.3
hydroxy: NC(=O)c1ccc(O)nn1 | NC(=O)c1ccc(O)n[nH+]1 | 214.3
mercapto: NC(=O)c1ccc(S)nn1 | NC(=O)c1ccc(S)n[nH+]1 | 215.0
hydroxymethyl: NC(=O)c1ccc(CO)nn1 | NC(=O)c1ccc(CO)n[nH+]1 | 217.5
vinyl: C=Cc1ccc(C(N)=O)nn1 | C=Cc1ccc(C(N)=O)[nH+]n1 | 218.2
acetamido: CC(=O)Nc1ccc(C(N)=O)nn1 | CC(=O)Nc1ccc(C(N)=O)[nH+]n1 | 219.0
ethyl: CCc1ccc(C(N)=O)nn1 | CCc1ccc(C(N)=O)[nH+]n1 | 219.1
aminomethyl: NCc1ccc(C(N)=O)nn1 | NCc1ccc(C(N)=O)[nH+]n1 | 220.5
tert-butyl: CC(C)(C)c1ccc(C(N)=O)nn1 | CC(C)(C)c1ccc(C(N)=O)[nH+]n1 | 220.6
dimethylamino: CN(C)c1ccc(C(N)=O)nn1 | CN(C)c1ccc(C(N)=O)[nH+]n1 | 227.4